**Computed bond strengths (gas phase, 298.15 K, ±0.5 kcal/mol)**

**NCC(F)CC(F)F**

bond: radicals formed, bond dissociation enthalpy (kcal/mol)
C-C: [CH2]N + F[CH]CC(F)F, 85.8
C-N: [NH2] + [CH2]C(F)CC(F)F, 87.8
C-H: N[CH]C(F)CC(F)F + [H], 92.0
C-C: NC[CH]F + [CH2]C(F)F, 94.2
C-C: [CH2]C(F)CN + F[CH]F, 96.5
C-H: NC[C](F)CC(F)F + [H], 99.7
N-H: [NH]CC(F)CC(F)F + [H], 101.2
C-H: NCC(F)C[C](F)F + [H], 102.2
C-H: NCC(F)[CH]C(F)F + [H], 103.6
C-F: NC[CH]CC(F)F + [F], 115.2
C-F: NCC(F)C[CH]F + [F], 121.6

**N#Cc1cnnc(N)n1**

N-H: N#Cc1cnnc([NH])n1 + [H], 106.2
C-H: N#Cc1[c]nnc(N)n1 + [H], 112.1
C-N: N#Cc1cnn[c]n1 + [NH2], 114.7
C-C: [C]#N + Nc1n[c]cnn1, 121.0

**NC(=O)C1CCN=N1**

C-C: N[C]=O + [CH]1CCN=N1, 74.4
C-H: NC(=O)[C]1CCN=N1 + [H], 81.9
C-H: NC(=O)C1C[CH]N=N1 + [H], 85.2
C-H: NC(=O)C1[CH]CN=N1 + [H], 99.2
C-N: [NH2] + O=[C]C1CCN=N1, 102.7
N-H: [NH]C(=O)C1CCN=N1 + [H], 115.5